## Calculated isomers of C13H12ClNO4 (gas phase, 298.15 K, from a machine-learned potential, ±1.2 kJ/mol)

isomer: relative enthalpy (kJ/mol)
COC(=O)c1cc(C=O)cc(C(=O)N[C@@H]2C[C@@H]2Cl)c1: 0.0
COC(=O)c1cc(C=O)cc(C(=O)N[C@@H]2C[C@H]2Cl)c1: 1.8